## Acidities of CC(=O)OPCC(C)C (calculated, isolated molecules, 298.15 K, machine-learned potential, ±0.5 kcal/mol)

| ion formed | atom | deprotonation enthalpy (kcal/mol) |
| --- | --- | --- |
| [CH2-]C(=O)OPCC(C)C | C | 362.4 |